# Reaction energies (calculated, isolated molecules, 298.15 K, ±0.03 eV)

reaction: reaction enthalpy (eV), Gibbs energy of reaction (eV), log10 K
- CCc1cc(C(=O)Nc2cccs2)cc(F)c1B(O)O + chlorine (ClCl) -> O=C(Nc1cccs1)c1cc(F)c(B(O)O)c(CCCl)c1 + hydrogen chloride (Cl): -1.240, -1.203, 20.3
- CCc1cc(C(=O)Nc2cccs2)cc(F)c1B(O)O + nitric acid (O[N+](=O)[O-]) -> CCc1cc(C(=O)Nc2sccc2[N+](=O)[O-])cc(F)c1B(O)O + water (O): -1.511, -1.411, 23.8
- CCc1cc(C(=O)Nc2cccs2)cc(F)c1B(O)O + nitric acid (O[N+](=O)[O-]) -> CCc1c(B(O)O)c(F)cc(C(=O)Nc2cccs2)c1[N+](=O)[O-] + water (O): -1.027, -0.943, 15.9
- CCc1cc(C(=O)Nc2cccs2)cc(F)c1B(O)O + chlorine (ClCl) -> CCc1cc(C(=O)Nc2cccs2)c(Cl)c(F)c1B(O)O + hydrogen chloride (Cl): -0.998, -0.971, 16.4
- CCC1CCN(C(C)C)CC1 + methane (C) -> ethane (CC) + CC1CCN(C(C)C)CC1: 0.095, 0.062, -1.0
- CCC1CCN(C(C)C)CC1 + chlorine (ClCl) -> CC(C)N1CCC(CCCl)CC1 + hydrogen chloride (Cl): -1.242, -1.207, 20.4
- NCc1coc(CN)n1 + chlorine (ClCl) -> NCc1nc(C(N)Cl)co1 + hydrogen chloride (Cl): -1.457, -1.421, 24.0
- NCc1coc(CN)n1 + methane (C) -> methylamine (CN) + Cc1nc(CN)co1: 0.148, 0.067, -1.1
- NCc1coc(CN)n1 + chlorine (ClCl) -> NCc1nc(CN)c(Cl)o1 + hydrogen chloride (Cl): -1.090, -1.073, 18.1
- NCc1coc(CN)n1 + methane (C) -> methylamine (CN) + Cc1coc(CN)n1: 0.175, 0.089, -1.5
- CS(=O)(=O)c1conn1 + chlorine (ClCl) -> O=S(=O)(CCl)c1conn1 + hydrogen chloride (Cl): -0.975, -0.953, 16.1
- CS(=O)(=O)c1conn1 + nitric acid (O[N+](=O)[O-]) -> CS(=O)(=O)c1nnoc1[N+](=O)[O-] + water (O): -0.496, -0.433, 7.3
- CS(=O)(=O)c1conn1 + chlorine (ClCl) -> CS(=O)(=O)c1nnoc1Cl + hydrogen chloride (Cl): -0.971, -0.937, 15.8